Geometry and vibrations of ONc1cc(O[C@@H]2CC[C@H]3OCOC[C@@H]3CSC2)nc2c1SCS2, C15H20N2O4S3, computed (gas phase, Å, at the energy minimum):

Harmonic vibrations (cm^-1): 18, 21, 45, 69, 77, 101, 108, 126, 134, 143, 172, 181, 206, 218, 230, 239, 262, 272, 316, 321, 340, 347, 363, 369, 384, 406, 414, 444, 450, 484, 502, 521, 560, 573, 579, 630, 646, 682, 694, 700, 714, 728, 732, 744, 761, 774, 792, 813, 854, 859, 872, 878, 926, 934, 969, 985, 998, 1018, 1025, 1036, 1056, 1066, 1076, 1100, 1105, 1124, 1126, 1135, 1153, 1180, 1212, 1217, 1226, 1228, 1230, 1248, 1256, 1277, 1279, 1294, 1308, 1322, 1334, 1339, 1349, 1355, 1372, 1378, 1390, 1396, 1401, 1423, 1431, 1440, 1448, 1450, 1458, 1464, 1471, 1493, 1495, 1503, 1511, 1520, 1609, 1633, 2953, 2973, 3023, 3034, 3040, 3042, 3048, 3052, 3062, 3068, 3086, 3100, 3100, 3104, 3122, 3147, 3148, 3249, 3520, 3817
Zero-point energy: 9.567 eV
Entropy at 298.15 K (vibrations below 60 cm^-1 counted as 60): 643.9 J/(mol K)
Rotational constants (GHz): 0.333, 0.107, 0.096

44
ONc1cc(O[C@@H]2CC[C@H]3OCOC[C@@H]3CSC2)nc2c1SCS2 C15H20N2O4S3
C -0.81 -3.46 0.23
O -2.32 -3.88 -1.50
S 1.91 2.01 -2.25
H -0.71 0.56 1.15
H -0.77 2.99 -3.00
H 3.36 0.34 -1.56
O -2.45 3.56 -1.95
C -0.19 1.49 0.92
H 1.39 4.28 -1.94
H -0.53 2.22 1.65
H -3.83 2.24 -1.32
C -1.06 3.66 -2.18
C 2.81 1.08 -0.98
H 1.84 2.24 1.14
S -1.06 -4.86 2.65
C 0.51 -2.76 2.09
H -0.86 4.68 -2.49
C 2.03 0.37 0.11
H -0.05 -4.93 4.81
H -0.46 4.04 -0.16
C 1.25 3.40 -1.31
C -0.24 3.30 -0.94
C 0.65 -1.57 0.18
H -0.54 -2.20 -1.50
O -2.13 1.97 -0.29
H -2.47 1.54 -2.26
C -0.26 -2.40 -0.48
H -0.45 1.19 -1.20
C 0.32 -4.70 3.82
C -0.41 -3.65 1.56
H -2.05 -4.50 -2.18
C -0.70 1.94 -0.44
N 1.05 -1.73 1.44
H 2.76 -0.22 0.67
H -2.42 -4.65 0.30
H 1.12 -5.38 3.54
C 1.31 1.28 1.11
H 3.53 1.74 -0.51
C -2.76 2.27 -1.50
S 0.92 -2.99 3.79
H 1.43 0.85 2.10
H 1.88 3.55 -0.43
O 1.14 -0.55 -0.54
N -1.68 -4.38 -0.34